Reaction enthalpies from bond strengths (computed, isolated molecules, 298.15 K, bond dissociation enthalpies in kcal/mol, ±0.6 kcal/mol)

O=CCNC(=O)c1cccc(F)c1 + [H][H] → Fc1ccccc1 + O=CCNC=O: ΔH -1.8 kcal/mol
  broken: C-C in O=CCNC(=O)c1cccc(F)c1 102.0, H-H in [H][H] 104.1
  formed: C-H in Fc1ccccc1 112.9, C-H in O=CCNC=O 95.0

O=CCNC(=O)c1cccc(S)c1 + O → O=C(O)CNC(=O)c1cccc(S)c1 + [H][H]: ΔH -4.7 kcal/mol
  broken: C-H in O=CCNC(=O)c1cccc(S)c1 91.9, O-H in O 118.6
  formed: C-O in O=C(O)CNC(=O)c1cccc(S)c1 111.1, H-H in [H][H] 104.1

O=CCNC(=O)c1cccc([N+](=O)[O-])c1 + BrBr → O=C(NCBr)c1cccc([N+](=O)[O-])c1 + O=CBr: ΔH -7.6 kcal/mol
  broken: C-C in O=CCNC(=O)c1cccc([N+](=O)[O-])c1 77.4, Br-Br in BrBr 46.0
  formed: C-Br in O=C(NCBr)c1cccc([N+](=O)[O-])c1 63.3, C-Br in O=CBr 67.7

O=Cc1cccc(C(=O)NCC2CC2)c1 + Br → O=CBr + O=C(NCC1CC1)c1ccccc1: ΔH 6.0 kcal/mol
  broken: C-C in O=Cc1cccc(C(=O)NCC2CC2)c1 99.2, Br-H in Br 87.2
  formed: C-Br in O=CBr 67.7, C-H in O=C(NCC1CC1)c1ccccc1 112.7

O=Cc1cccc(C(=O)NCCO)c1 + [H][H] → O=CNCCO + O=Cc1ccccc1: ΔH -1.7 kcal/mol
  broken: C-C in O=Cc1cccc(C(=O)NCCO)c1 102.1, H-H in [H][H] 104.1
  formed: C-H in O=CNCCO 95.0, C-H in O=Cc1ccccc1 112.9

O=Cc1cccc(C(=O)NC[N+](=O)[O-])c1 + C → CC(=O)c1cccc(C=O)c1 + NC[N+](=O)[O-]: ΔH 13.7 kcal/mol
  broken: C-N in O=Cc1cccc(C(=O)NC[N+](=O)[O-])c1 96.2, C-H in C 104.7
  formed: C-C in CC(=O)c1cccc(C=O)c1 85.7, N-H in NC[N+](=O)[O-] 101.5

C#CCOC(=O)c1cccc(C#C)c1 + [H][H] → C#Cc1cccc(C(=O)OC)c1 + C#C: ΔH -7.5 kcal/mol
  broken: C-C in C#CCOC(=O)c1cccc(C#C)c1 120.9, H-H in [H][H] 104.1
  formed: C-H in C#Cc1cccc(C(=O)OC)c1 99.3, C-H in C#C 133.2